# Geometry (computed, isolated molecules, Å, at the energy minimum)

29
C10H16O3
C 0.29 1.71 0.98
C 0.53 0.56 -1.86
O 0.25 1.55 2.18
C -0.47 1.70 -1.43
C 1.50 -1.06 -0.07
H -1.14 -0.37 2.02
H 0.91 -4.18 0.35
H -1.38 1.65 -2.03
C -1.75 -0.30 1.12
H -2.23 1.85 1.67
H -2.56 -1.03 1.15
C -2.12 1.18 0.82
H -1.73 -0.26 -0.95
H 2.15 -2.49 1.39
C -0.94 -0.21 -0.19
C 0.30 -0.70 -0.93
H 0.07 -1.57 -1.54
H -0.02 2.68 -1.56
H -2.99 1.25 0.17
C 1.28 -2.31 0.74
H 2.37 -1.21 -0.72
H 1.94 2.55 1.12
H 0.38 0.30 -2.90
H 0.40 -2.19 1.38
O 1.34 2.33 0.40
H 1.55 0.91 -1.75
O 1.10 -3.40 -0.16
C -0.79 1.30 0.00
H 1.76 -0.25 0.61
SMILES: O=C(O)[C@@]12CC[C@@H](CCO)[C@H]1CC2

29
C10H16O3
C -1.19 0.15 -1.09
H -1.67 2.10 -0.30
O -3.17 0.21 0.21
H 2.77 -0.74 2.92
H -0.98 2.15 -1.93
H 0.64 -2.23 -1.20
H 1.24 1.58 -1.03
H -1.06 -1.30 -2.73
H 1.52 -2.64 2.57
O 1.48 -1.99 1.88
H 0.63 2.72 0.16
C 0.57 -1.14 -1.22
C -0.23 -0.54 -0.05
C 1.79 -0.72 2.44
H 1.58 -0.74 -1.32
H -0.68 -1.28 0.60
C 1.80 0.31 1.33
C -2.64 -0.22 -0.96
O -3.29 -0.84 -1.75
H 2.21 1.24 1.73
C 0.45 1.75 -0.30
C -0.44 -0.56 -2.23
H -0.25 0.89 1.53
C -0.93 1.66 -0.96
C 0.43 0.61 0.72
H 2.49 -0.02 0.55
H -0.03 0.12 -2.98
H -4.08 -0.09 0.21
H 1.05 -0.44 3.19
SMILES: O=C(O)[C@@]12CC[C@H](CCO)[C@@H]1CC2

40
C13H17F2N5O3
C -3.12 0.17 1.59
C 2.14 -0.45 -1.41
O -2.85 0.64 2.83
C -0.60 0.06 1.17
C -0.25 1.43 -0.89
N 1.45 -0.14 -0.17
H 3.05 -1.00 -1.15
H -1.44 -2.74 1.33
H -0.72 1.08 1.53
H 3.51 3.76 -4.10
N 0.19 -0.75 2.10
C -2.18 -1.01 -0.42
C 3.24 2.90 -3.50
H -0.76 -0.90 -2.09
C 2.55 0.79 -2.16
F -1.57 1.75 -0.79
H 0.44 -3.08 2.78
C -0.77 -1.03 -1.01
O -4.16 0.38 1.03
C 0.01 0.07 -0.26
H 1.58 -1.08 -2.10
H -3.63 1.14 3.10
O -0.03 -2.64 3.50
C 3.27 1.82 -1.54
H 1.59 -0.87 0.51
H 3.54 1.76 -0.50
H -2.72 -2.23 2.43
H -1.11 -0.99 3.78
H -0.28 -1.98 -0.79
N 2.53 1.98 -4.12
C -0.70 -1.55 2.93
N 2.17 0.89 -3.43
H -2.79 -0.25 -0.90
F 0.43 2.41 -0.24
N 3.64 2.89 -2.22
C -1.80 -1.91 1.95
H 0.02 1.48 -1.95
H 0.81 -0.18 2.66
H -2.69 -1.97 -0.54
C -1.98 -0.67 1.06
SMILES: O=C(O)[C@@]12CC[C@@](NCc3cncnn3)(C(F)F)[C@@H]1N[C@H](O)C2

40
C13H17F2N5O3
O -0.01 0.75 3.48
C -0.37 -0.65 -3.62
H -1.97 1.07 -1.27
C 0.48 -0.08 0.68
C -0.24 0.72 -3.36
C 0.17 -1.05 1.82
H -2.75 -0.35 0.37
C -1.90 -0.22 1.02
H -0.36 -1.36 -2.81
H -0.28 -0.93 4.96
C -0.82 0.69 0.36
H -0.76 2.16 1.99
N -1.06 0.65 -1.09
C -0.52 -0.15 -5.79
F -2.08 2.65 0.57
C 1.50 -1.81 1.81
N -0.42 1.16 -5.60
H -2.25 0.25 1.94
H 2.57 0.63 3.10
N -0.28 1.61 -4.35
F 0.09 2.87 0.34
O -0.19 -1.38 4.11
H 1.71 -2.39 2.71
O 2.98 -0.23 2.95
H 2.27 0.89 0.28
H -0.63 -0.47 -6.82
H 0.93 0.96 -1.61
H 1.55 -2.46 0.94
H -1.73 -2.13 2.13
C -1.20 -1.56 1.37
C 2.51 -0.64 1.68
H 0.57 -0.75 -0.19
C -0.00 -0.42 3.19
N 1.77 0.47 1.05
H -1.09 -2.18 0.48
H 3.38 -0.93 1.09
H -0.08 2.34 -2.01
N -0.50 -1.10 -4.85
C -0.06 1.26 -1.97
C -0.88 2.10 0.92
SMILES: O=C(O)[C@@]12CC[C@@](NCc3cncnn3)(C(F)F)[C@H]1N[C@@H](O)C2

40
C13H17F2N5O3
N -1.02 -0.33 1.96
H 0.90 -2.72 2.91
C 0.89 -2.93 1.85
N -0.17 -2.80 -0.26
H -2.13 -1.71 0.86
C -0.17 -2.50 1.03
N 0.85 -3.48 -0.78
H 0.01 1.80 2.60
H -0.71 -1.08 -1.51
N 1.90 -3.62 1.36
H 2.64 -4.41 -0.42
H -0.94 2.83 1.56
C -0.49 2.79 -1.29
C 0.86 0.03 -2.31
C 1.48 1.36 -1.80
C -0.97 0.73 0.95
H -0.22 -0.27 2.57
C 0.52 1.81 -0.68
C 1.83 -3.86 0.04
H 1.18 3.40 0.68
H 1.86 1.79 1.00
H 2.46 1.13 -1.40
C -2.40 1.12 0.57
H 0.79 -0.09 0.16
F -3.11 1.40 1.69
H 1.58 2.09 -2.60
N -0.41 -0.11 -1.57
H -1.68 -2.21 2.49
O -0.51 3.96 -1.01
O -1.33 2.28 -2.20
H 0.64 0.03 -3.38
F -3.03 0.08 -0.05
C -0.06 0.46 -0.27
H -2.45 1.98 -0.09
C -1.32 -1.70 1.59
C -0.25 1.98 1.56
H 1.44 -1.84 -2.27
H -1.23 1.29 -2.18
C 0.97 2.33 0.68
O 1.80 -0.99 -2.01
SMILES: O=C(O)[C@@]12CC[C@@](NCc3cncnn3)(C(F)F)[C@H]1N[C@H](O)C2

26
C9H13FO2S
C 1.09 1.03 -1.62
C -1.81 0.81 -0.56
C -0.39 -0.77 0.93
H -0.98 -0.92 3.10
H -0.75 1.95 2.34
C 1.07 -1.48 -1.06
H 2.77 -0.17 -1.02
C -0.44 -0.29 2.40
H -2.21 0.98 2.07
F 2.21 -0.56 -2.91
H 1.66 -2.36 -1.34
H 0.19 0.93 -2.23
C -1.13 1.01 1.94
O -2.56 1.91 -0.39
H -1.25 -1.40 0.69
H 1.74 -0.95 0.92
H 1.73 1.78 -2.08
H 0.87 -2.47 0.84
C 1.84 -0.29 -1.59
H 0.57 -0.10 2.78
O -1.99 0.03 -1.46
S 0.67 1.71 -0.00
H -3.19 1.93 -1.12
H 0.11 -1.55 -1.57
C -0.73 0.68 0.48
C 0.88 -1.45 0.46
SMILES: O=C(O)[C@@]12CC[C@@H]1CC[C@@H](F)CS2